**Tautomeric equilibria (computed, gas phase, 298.15 K, machine-learned potential, ±0.6 kcal/mol)**

{"tautomer_a": "CSc1cccc(C(=O)CCN)c1", "tautomer_b": "CSc1cccc(C(O)=CCN)c1", "delta_h_a_to_b_kcal_per_mol": 8.9, "delta_g_a_to_b_kcal_per_mol": 8.8}
{"tautomer_a": "CSc1cccc(C(=O)CF)c1", "tautomer_b": "CSc1cccc(C(O)=CF)c1", "delta_h_a_to_b_kcal_per_mol": 8.3, "delta_g_a_to_b_kcal_per_mol": 8.6}
{"tautomer_a": "CSc1cccc(C(=O)CO)c1", "tautomer_b": "CSc1cccc(C(O)=CO)c1", "delta_h_a_to_b_kcal_per_mol": 10.5, "delta_g_a_to_b_kcal_per_mol": 10.1}
{"tautomer_a": "CSc1cccc(C(=O)CO)c1", "tautomer_b": "CSc1cccc(C(O)C=O)c1", "delta_h_a_to_b_kcal_per_mol": 5.7, "delta_g_a_to_b_kcal_per_mol": 5.8}
{"tautomer_a": "CSc1cccc(C(=O)CS(C)(=O)=O)c1", "tautomer_b": "CSc1cccc(C(O)=CS(C)(=O)=O)c1", "delta_h_a_to_b_kcal_per_mol": 4.3, "delta_g_a_to_b_kcal_per_mol": 4.6}
{"tautomer_a": "CSc1cccc(C(=O)C[N+](=O)[O-])c1", "tautomer_b": "CSc1cccc(C(O)=C=[N+]([O-])O)c1", "delta_h_a_to_b_kcal_per_mol": 46.2, "delta_g_a_to_b_kcal_per_mol": 45.3}
{"tautomer_a": "CSc1cccc(C(=O)C[N+](=O)[O-])c1", "tautomer_b": "CSc1cccc(C(=O)C=[N+]([O-])O)c1", "delta_h_a_to_b_kcal_per_mol": 2.6, "delta_g_a_to_b_kcal_per_mol": 3.5}
{"tautomer_a": "CSc1cccc(C(=O)C[N+](=O)[O-])c1", "tautomer_b": "CSc1cccc(C(O)=C[N+](=O)[O-])c1", "delta_h_a_to_b_kcal_per_mol": -0.7, "delta_g_a_to_b_kcal_per_mol": 0.2}
{"tautomer_a": "CSc1cccc(C(=O)Cc2ccccc2)c1", "tautomer_b": "CSc1cccc(C(O)=Cc2ccccc2)c1", "delta_h_a_to_b_kcal_per_mol": 7.6, "delta_g_a_to_b_kcal_per_mol": 7.6}